Bonds broken and formed (computed, isolated molecules, 298.15 K, bond dissociation enthalpies in kJ/mol, ±2 kJ/mol):

C=Cc1ccc(C)o1 + hydrogen peroxide, OO -> C=Cc1ccc(O)o1 + methanol, CO; broken C-C in C=Cc1ccc(C)o1 473.0, O-O in hydrogen peroxide, OO 209.5; formed C-O in C=Cc1ccc(O)o1 495.0, C-O in methanol, CO 384.1; ΔH 682.5 - 879.1 = -196.6 kJ/mol